## Calculated tautomeric equilibria (isolated molecules, 298.15 K, machine-learned potential, ±0.6 kcal/mol)

tautomer A	tautomer B	ΔH (A to B) (kcal/mol)	ΔG (A to B) (kcal/mol)	B at equilibrium (%)
OCC=NOC(O)=Cc1ccccc1	O=C(Cc1ccccc1)ON=CCO	-18.6	-18.4	>99
NC(O)=CCc1cccc(C(=O)O)c1	NC(=O)CCc1cccc(C(=O)O)c1	-24.0	-24.1	>99
N=C(O)CCc1cccc(C(=O)O)c1	NC(=O)CCc1cccc(C(=O)O)c1	-12.4	-12.9	>99
N=C(O)C1CC(Cl)C1	NC(=O)C1CC(Cl)C1	-11.7	-12.2	>99
NC(O)=C1CC(Cl)C1	NC(=O)C1CC(Cl)C1	-25.2	-25.0	>99
NC(O)=COC1=CC=CC(=S)C1	NC(=O)COc1cccc(S)c1	-46.3	-46.3	>99
NC(O)=COc1cccc(S)c1	NC(=O)COc1cccc(S)c1	-23.8	-23.7	>99
NC(=O)COC1=CC=CC(=S)C1	NC(=O)COc1cccc(S)c1	-21.5	-21.2	>99
N=C(O)COc1cccc(S)c1	NC(=O)COc1cccc(S)c1	-12.3	-12.4	>99
CC(C)(C)CN=C(O)CC(C)(C)C	CC(C)(C)CNC(=O)CC(C)(C)C	-13.4	-13.6	>99
CC(C)(C)C=C(O)NCC(C)(C)C	CC(C)(C)CNC(=O)CC(C)(C)C	-27.8	-27.8	>99
C=C(O)OCCc1cccc(CO)c1	CC(=O)OCCc1cccc(CO)c1	-25.3	-27.0	>99